Calculated tautomers (gas phase, 298.15 K, ±0.3 to 0.7 kcal/mol)

tautomer A: tautomer B | ΔH (A to B) (kcal/mol) | ΔG (A to B) (kcal/mol)
N=C(O)c1cccc(CCN)c1: NCCc1cccc(C(N)=O)c1 | -11.6 | -11.9
CN=c1cns[nH]1: CNc1cnsn1 | -21.7 | -21.6
N#Cc1cc[nH]c(=S)n1: N#Cc1ccnc(S)n1 | -8.2 | -8.2
N#Cc1ccnc(=S)[nH]1: N#Cc1ccnc(S)n1 | -9.8 | -9.7
C=CCOC(O)=COP(=O)(OC)OC: C=CCOC(=O)COP(=O)(OC)OC | -22.5 | -23.2
C=C(O)NC1CCNC(NC=C2N=CN=N2)C1: CC(=O)NC1CCNC(N=Cc2nnc[nH]2)C1 | -32.8 | -35.2
CC(O)=NC1CCNC(NC=C2N=CN=N2)C1: CC(=O)NC1CCNC(N=Cc2nnc[nH]2)C1 | -21.6 | -23.8
C=C(O)NC1CCNC(N=Cc2nnc[nH]2)C1: CC(=O)NC1CCNC(N=Cc2nnc[nH]2)C1 | -25.4 | -27.2
CC(=O)NC1CCNC(N=Cc2nc[nH]n2)C1: CC(=O)NC1CCNC(N=Cc2nnc[nH]2)C1 | -1.2 | -1.0
Clc1ccc2[nH]cnc2c1: Clc1ccc2nc[nH]c2c1 | -0.1 | -0.1